# Proton affinities of CN(C)c1cccc(C(=O)CS(C)(=O)=O)c1, computed (isolated molecules, 298.15 K, machine-learned potential, ±0.03 eV)

ion formed                           atom  proton affinity (eV)
C[NH+](C)c1cccc(C(=O)CS(C)(=O)=O)c1  N     9.678
CN(C)c1cccc(C(=[OH+])CS(C)(=O)=O)c1  O     9.192